Computed conformers (isolated molecules, atoms numbered as in the SMILES, hydrogens last, machine-learned potential, ±0.1 kcal/mol):

COCC=C=Cc1ccc(N)cc1

conformer	shape	energy above the lowest (kcal/mol)
1	C1-O2-C3-C4 -71°; O2-C3-C4-C5 121°; C5-C6-C7-C8 174°; C9-C10-N11-H23 27°	0.00
2	C1-O2-C3-C4 70°; O2-C3-C4-C5 -122°; C5-C6-C7-C8 0°; C9-C10-N11-H23 -157°	0.19

C=C(C)CSCB(O)O

conformer	shape	energy above the lowest (kcal/mol)
1	C1-C2-C4-S5 103°; C2-C4-S5-C6 -63°; C4-S5-C6-B7 82°; S5-C6-B7-O8 -159°; C6-B7-O8-H19 -176°	0.00
2	C1-C2-C4-S5 113°; C2-C4-S5-C6 -62°; C4-S5-C6-B7 -157°; S5-C6-B7-O8 28°; C6-B7-O8-H19 -3°	1.07
3	C1-C2-C4-S5 -109°; C2-C4-S5-C6 65°; C4-S5-C6-B7 -155°; S5-C6-B7-O8 -155°; C6-B7-O8-H19 3°	2.98
4	C1-C2-C4-S5 109°; C2-C4-S5-C6 -66°; C4-S5-C6-B7 -79°; S5-C6-B7-O8 81°; C6-B7-O8-H19 -177°	5.00
5	C1-C2-C4-S5 -110°; C2-C4-S5-C6 67°; C4-S5-C6-B7 -178°; S5-C6-B7-O8 -166°; C6-B7-O8-H19 -178°	5.99

COc1occ2c1C[C@@H](O[C@@H]1CC[C@]3(S)C[C@H](N(C)C)N[C@@H]13)CC2

conformer	shape	energy above the lowest (kcal/mol)
1	C1-O2-C3-O4 58°; C8-C9-O10-C11 -98°; C9-O10-C11-C12 -179°; C13-C14-S15-H37 42°; C16-C17-N18-C19 -176°	0.00
2	C1-O2-C3-O4 57°; C8-C9-O10-C11 -79°; C9-O10-C11-C12 -83°; C13-C14-S15-H37 150°; C16-C17-N18-C19 166°	0.65
3	C1-O2-C3-O4 56°; C8-C9-O10-C11 -78°; C9-O10-C11-C12 -80°; C13-C14-S15-H37 150°; C16-C17-N18-C19 -57°	0.86
4	C1-O2-C3-O4 -167°; C8-C9-O10-C11 -171°; C9-O10-C11-C12 168°; C13-C14-S15-H37 -85°; C16-C17-N18-C19 166°	0.98
5	C1-O2-C3-O4 36°; C8-C9-O10-C11 -170°; C9-O10-C11-C12 -99°; C13-C14-S15-H37 -78°; C16-C17-N18-C19 166°	1.86

COc1occ2c1C[C@@H](O[C@H]1CC[C@@]3(S)C[C@@H](N(C)C)N[C@@H]13)CC2

conformer	shape	energy above the lowest (kcal/mol)
1	C1-O2-C3-O4 -3°; C8-C9-O10-C11 -155°; C9-O10-C11-C12 96°; C13-C14-S15-H37 -165°; C16-C17-N18-C19 -178°; hydrogen bond N21-H···O10 2.11 Å	0.00
2	C1-O2-C3-O4 15°; C8-C9-O10-C11 -70°; C9-O10-C11-C12 107°; C13-C14-S15-H37 -63°; C16-C17-N18-C19 -177°; hydrogen bond N21-H···O10 2.10 Å	0.95
3	C1-O2-C3-O4 -165°; C8-C9-O10-C11 -82°; C9-O10-C11-C12 152°; C13-C14-S15-H37 -166°; C16-C17-N18-C19 -177°; hydrogen bond N21-H···O10 2.18 Å	1.00
4	C1-O2-C3-O4 56°; C8-C9-O10-C11 -175°; C9-O10-C11-C12 62°; C13-C14-S15-H37 177°; C16-C17-N18-C19 67°	1.44
5	C1-O2-C3-O4 3°; C8-C9-O10-C11 -169°; C9-O10-C11-C12 59°; C13-C14-S15-H37 -64°; C16-C17-N18-C19 -76°	1.61